Calculated bond strengths (gas phase, 298.15 K, machine-learned potential, ±0.5 kcal/mol):

CC(=O)Oc1cnc(Br)nc1:

bond: radicals formed | bond dissociation enthalpy (kcal/mol)
C-C: methyl radical, [CH3] + O=[C]Oc1cnc(Br)nc1 | 95.3
C-O: acetyl radical, C[C]=O + [O]c1cnc(Br)nc1 | 77.5
C-O: CC([O])=O + Brc1nc[c]cn1 | 100.0
C-Br: CC(=O)Oc1cn[c]nc1 + bromine atom, [Br] | 78.0
C-H: [CH2]C(=O)Oc1cnc(Br)nc1 + hydrogen atom, [H] | 98.5
C-H: CC(=O)Oc1[c]nc(Br)nc1 + hydrogen atom, [H] | 108.1

CC(=O)Oc1cnc(C#N)nc1:

C-C: methyl radical, [CH3] + N#Cc1ncc(O[C]=O)cn1 | 95.9
C-O: acetyl radical, C[C]=O + N#Cc1ncc([O])cn1 | 78.9
C-O: CC([O])=O + N#Cc1nc[c]cn1 | 100.4
C-C: CC(=O)Oc1cn[c]nc1 + [C]#N | 125.7
C-H: [CH2]C(=O)Oc1cnc(C#N)nc1 + hydrogen atom, [H] | 98.6
C-H: CC(=O)Oc1[c]nc(C#N)nc1 + hydrogen atom, [H] | 108.4

CC(=O)Oc1cnc(C(=O)O)nc1:

C-C: methyl radical, [CH3] + O=[C]Oc1cnc(C(=O)O)nc1 | 95.9
C-O: acetyl radical, C[C]=O + [O]c1cnc(C(=O)O)nc1 | 79.5
C-O: CC([O])=O + O=C(O)c1nc[c]cn1 | 100.6
C-C: CC(=O)Oc1cn[c]nc1 + O=[C]O | 99.5
C-O: CC(=O)Oc1cnc([C]=O)nc1 + hydroxyl radical, [OH] | 110.0
C-H: [CH2]C(=O)Oc1cnc(C(=O)O)nc1 + hydrogen atom, [H] | 98.6
C-H: CC(=O)Oc1[c]nc(C(=O)O)nc1 + hydrogen atom, [H] | 108.0
O-H: CC(=O)Oc1cnc(C([O])=O)nc1 + hydrogen atom, [H] | 110.0

CC(=O)Oc1cnc(C(C)(C)C)nc1:

C-C: methyl radical, [CH3] + CC(C)(C)c1ncc(O[C]=O)cn1 | 94.5
C-O: acetyl radical, C[C]=O + CC(C)(C)c1ncc([O])cn1 | 76.8
C-O: CC([O])=O + CC(C)(C)c1nc[c]cn1 | 99.8
C-C: CC(=O)Oc1cn[c]nc1 + tert-butyl radical, C[C](C)C | 99.6
C-C: C[C](C)c1ncc(OC(C)=O)cn1 + methyl radical, [CH3] | 75.6
C-H: [CH2]C(=O)Oc1cnc(C(C)(C)C)nc1 + hydrogen atom, [H] | 98.5
C-H: CC(=O)Oc1[c]nc(C(C)(C)C)nc1 + hydrogen atom, [H] | 106.7
C-H: [CH2]C(C)(C)c1ncc(OC(C)=O)cn1 + hydrogen atom, [H] | 102.5

CC(=O)Oc1cnc(C)nc1:

C-C: methyl radical, [CH3] + Cc1ncc(O[C]=O)cn1 | 95.2
C-O: acetyl radical, C[C]=O + Cc1ncc([O])cn1 | 76.7
C-O: CC([O])=O + Cc1nc[c]cn1 | 99.8
C-C: CC(=O)Oc1cn[c]nc1 + methyl radical, [CH3] | 103.4
C-H: [CH2]C(=O)Oc1cnc(C)nc1 + hydrogen atom, [H] | 98.5
C-H: CC(=O)Oc1[c]nc(C)nc1 + hydrogen atom, [H] | 106.6
C-H: [CH2]c1ncc(OC(C)=O)cn1 + hydrogen atom, [H] | 92.3

CC(=O)Oc1cnc(C=O)nc1:

C-C: methyl radical, [CH3] + O=[C]Oc1cnc(C=O)nc1 | 95.4
C-O: acetyl radical, C[C]=O + [O]c1cnc(C=O)nc1 | 78.3
C-O: CC([O])=O + O=Cc1nc[c]cn1 | 100.2
C-C: CC(=O)Oc1cn[c]nc1 + formyl radical, [CH]=O | 92.3
C-H: [CH2]C(=O)Oc1cnc(C=O)nc1 + hydrogen atom, [H] | 98.6
C-H: CC(=O)Oc1[c]nc(C=O)nc1 + hydrogen atom, [H] | 107.4
C-H: CC(=O)Oc1cnc([C]=O)nc1 + hydrogen atom, [H] | 91.9